A distorted molecule: calculated positions (Å) and forces (eV/Å, ±0.009); atoms in the order of the SMILES, hydrogens last

C=C[C@H](S)O/C=C/CC

Energy above the relaxed shape: 0.404 eV

C1: at (-3.495, 1.357, -1.385); force (1.229, -1.245, 1.380)
C2: at (-2.181, 1.627, -1.386); force (-1.291, 2.093, -2.133)
C3: at (-1.171, 1.029, -0.549); force (1.116, -0.887, 0.862)
S4: at (-0.496, 2.190, 0.682); force (-0.121, -0.373, 0.639)
O5: at (-0.147, 0.518, -1.363); force (-0.443, 1.005, -1.398)
C6: at (0.692, -0.404, -0.886); force (0.039, -0.265, 0.048)
C7: at (0.685, -0.910, 0.333); force (1.524, -1.870, 1.202)
C8: at (1.746, -2.006, 0.740); force (-1.773, 2.652, 1.404)
C9: at (2.629, -1.462, 1.874); force (1.439, 0.202, -2.120)
H10: at (-3.858, 0.575, -0.698); force (-0.036, 0.467, -0.444)
H11: at (-4.186, 1.856, -2.007); force (-0.501, 0.423, -0.509)
H12: at (-1.834, 2.435, -2.089); force (-0.150, -0.906, 0.759)
H13: at (-1.586, 0.198, 0.004); force (-0.259, -0.152, 0.451)
H14: at (-0.455, 3.232, -0.119); force (-0.017, 0.448, -0.445)
H15: at (1.383, -0.720, -1.654); force (0.036, -0.051, 0.021)
H16: at (0.041, -0.551, 1.122); force (-0.100, -0.019, -0.035)
H17: at (1.257, -2.892, 1.098); force (-0.309, -0.528, -0.147)
H18: at (2.329, -2.183, -0.102); force (0.979, -0.687, -1.441)
H19: at (3.207, -0.574, 1.494); force (-0.511, -0.831, 0.502)
H20: at (3.329, -2.223, 2.200); force (0.247, -0.079, 0.011)
H21: at (2.077, -1.176, 2.707); force (-1.097, 0.600, 1.392)